Computed conformers (isolated molecules, atoms numbered as in the SMILES, hydrogens last, from a machine-learned potential, ±0.004 eV):

**CC#CC[C@@H](N=O)c1ccccc1**

conformer: shape | relative energy (eV)
1: C3-C4-C5-N6 65°; C4-C5-N6-O7 -121°; C4-C5-C8-C9 121° | 0.000
2: C3-C4-C5-N6 173°; C4-C5-N6-O7 13°; C4-C5-C8-C9 -66° | 0.008
3: C3-C4-C5-N6 173°; C4-C5-N6-O7 12°; C4-C5-C8-C9 115° | 0.008
4: C3-C4-C5-N6 -62°; C4-C5-N6-O7 -100°; C4-C5-C8-C9 101° | 0.060
5: C3-C4-C5-N6 -62°; C4-C5-N6-O7 -95°; C4-C5-C8-C9 102° | 0.061

**COC(=O)[C@@H]1N[C@@H]1O**

1: C1-O2-C3-O4 1°; O2-C3-C5-N6 -152°; N6-C7-O8-H15 -49°; hydrogen bond O8-H···O4 1.95 Å | 0.000
2: C1-O2-C3-O4 0°; O2-C3-C5-N6 -146°; N6-C7-O8-H15 -42°; hydrogen bond O8-H···O4 1.99 Å | 0.041
3: C1-O2-C3-O4 1°; O2-C3-C5-N6 34°; N6-C7-O8-H15 -38° | 0.122
4: C1-O2-C3-O4 1°; O2-C3-C5-N6 28°; N6-C7-O8-H15 -50° | 0.155
5: C1-O2-C3-O4 1°; O2-C3-C5-N6 -176°; N6-C7-O8-H15 83° | 0.171

**Cn1cnc([C@@](C)(S)COC(F)(F)F)n1**

1: N4-C5-C6-C7 177°; C5-C6-S8-H23 48°; C5-C6-C9-O10 63°; C6-C9-O10-C11 -173°; C9-O10-C11-F12 62° | 0.000
2: N4-C5-C6-C7 173°; C5-C6-S8-H23 -165°; C5-C6-C9-O10 65°; C6-C9-O10-C11 -170°; C9-O10-C11-F12 -59° | 0.074
3: N4-C5-C6-C7 179°; C5-C6-S8-H23 46°; C5-C6-C9-O10 177°; C6-C9-O10-C11 173°; C9-O10-C11-F12 -61° | 0.080
4: N4-C5-C6-C7 -59°; C5-C6-S8-H23 -44°; C5-C6-C9-O10 -179°; C6-C9-O10-C11 173°; C9-O10-C11-F12 59° | 0.087
5: N4-C5-C6-C7 145°; C5-C6-S8-H23 173°; C5-C6-C9-O10 -180°; C6-C9-O10-C11 178°; C9-O10-C11-F12 180° | 0.094

**CC(=O)O[C@@H](c1ccccc1)C(F)F**

1: C1-C2-O4-C5 -177°; C2-O4-C5-C6 85°; O4-C5-C6-C7 -140°; O4-C5-C12-F13 179° | 0.000
2: C1-C2-O4-C5 -178°; C2-O4-C5-C6 156°; O4-C5-C6-C7 36°; O4-C5-C12-F13 178° | 0.014
3: C1-C2-O4-C5 -176°; C2-O4-C5-C6 82°; O4-C5-C6-C7 38°; O4-C5-C12-F13 174° | 0.019
4: C1-C2-O4-C5 -176°; C2-O4-C5-C6 84°; O4-C5-C6-C7 45°; O4-C5-C12-F13 62° | 0.025

**NS(=O)(=O)c1ccc(CC[C@@H]2CCCN[C@@H]2Cl)cc1**

1: H20-N1-S2-O3 -132°; N1-S2-C5-C6 88°; C7-C8-C9-C10 91°; C8-C9-C10-C11 178°; C9-C10-C11-C12 33°; C10 on C11 equatorial; Cl17 on C16 axial | 0.000
2: H20-N1-S2-O3 -128°; N1-S2-C5-C6 -87°; C7-C8-C9-C10 122°; C8-C9-C10-C11 -64°; C9-C10-C11-C12 58°; C10 on C11 equatorial; Cl17 on C16 axial | 0.057
3: H20-N1-S2-O3 -5°; N1-S2-C5-C6 -102°; C7-C8-C9-C10 110°; C8-C9-C10-C11 -61°; C9-C10-C11-C12 -61° | 0.161
4: H20-N1-S2-O3 1°; N1-S2-C5-C6 -91°; C7-C8-C9-C10 -93°; C8-C9-C10-C11 174°; C9-C10-C11-C12 -176° | 0.172
5: H20-N1-S2-O3 -130°; N1-S2-C5-C6 92°; C7-C8-C9-C10 73°; C8-C9-C10-C11 60°; C9-C10-C11-C12 -91°; C10 on C11 equatorial; Cl17 on C16 axial | 0.189

**NS(=O)(=O)c1ccc(CC[C@@H]2CCCN[C@H]2Cl)cc1**

1: H20-N1-S2-O3 5°; N1-S2-C5-C6 -86°; C7-C8-C9-C10 -64°; C8-C9-C10-C11 -58°; C9-C10-C11-C12 -63°; C10 on C11 equatorial; Cl17 on C16 equatorial | 0.000
2: H20-N1-S2-O3 2°; N1-S2-C5-C6 -82°; C7-C8-C9-C10 60°; C8-C9-C10-C11 63°; C9-C10-C11-C12 48°; C10 on C11 equatorial; Cl17 on C16 equatorial | 0.035
3: H20-N1-S2-O3 133°; N1-S2-C5-C6 91°; C7-C8-C9-C10 -85°; C8-C9-C10-C11 -180°; C9-C10-C11-C12 71°; C10 on C11 equatorial; Cl17 on C16 equatorial | 0.056
4: H20-N1-S2-O3 129°; N1-S2-C5-C6 89°; C7-C8-C9-C10 -110°; C8-C9-C10-C11 60°; C9-C10-C11-C12 -140°; C10 on C11 equatorial; Cl17 on C16 equatorial | 0.076
5: H20-N1-S2-O3 -130°; N1-S2-C5-C6 -92°; C7-C8-C9-C10 76°; C8-C9-C10-C11 -176°; C9-C10-C11-C12 -65°; C10 on C11 axial; Cl17 on C16 axial | 0.110